# Bonds broken and formed, calculated (gas phase, 298.15 K, bond dissociation enthalpies in kJ/mol, ±2 kJ/mol)

CSCC(=O)OCC(C)=O + [H][H] → CC(=O)CO + CSCC=O; broken O-C in CSCC(=O)OCC(C)=O 413.2, H-H in [H][H] 435.4; formed O-H in CC(=O)CO 450.9, C-H in CSCC=O 376.7; ΔH 848.6 - 827.6 = 21.0 kJ/mol